## Computed isomers (isolated molecules, 298.15 K, machine-learned potential, ±0.015 eV)

### C9H20OSi

{"isomer": "COC[C@H]1CC[C@@H]1[Si](C)(C)C", "enthalpy_above_the_lowest_of_these_ev": 0.000}
{"isomer": "COC[C@H]1CC[C@H]1[Si](C)(C)C", "enthalpy_above_the_lowest_of_these_ev": 0.043}

### C14H14FN5O3S

{"isomer": "NC[C@H](O)c1nc(S)c(CC/C=C(\\F)c2cnc3ocnc3n2)o1", "enthalpy_above_the_lowest_of_these_ev": 0.000}
{"isomer": "NC[C@H](O)c1nc(S)c(CC/C=C(/F)c2cnc3ocnc3n2)o1", "enthalpy_above_the_lowest_of_these_ev": 0.124}

### C6H11NOSi

{"isomer": "C=CCCO[SiH2]CC#N", "enthalpy_above_the_lowest_of_these_ev": 0.000}
{"isomer": "C[Si](C)(C)c1ccno1", "enthalpy_above_the_lowest_of_these_ev": 0.434}
{"isomer": "OCCc1ccc([SiH3])[nH]1", "enthalpy_above_the_lowest_of_these_ev": 0.557}
{"isomer": "C[Si](C)(C)[C@H]1O[C@@H]1C#N", "enthalpy_above_the_lowest_of_these_ev": 0.752}
{"isomer": "N#CC[C@H](C[SiH3])CC=O", "enthalpy_above_the_lowest_of_these_ev": 0.798}
{"isomer": "N[C@H](C[SiH3])c1ccco1", "enthalpy_above_the_lowest_of_these_ev": 1.036}
{"isomer": "NC(=O)/C=C(\\[SiH3])C1CC1", "enthalpy_above_the_lowest_of_these_ev": 1.112}
{"isomer": "NC(=O)/C=C\\[C@H]1C[C@@H]1[SiH3]", "enthalpy_above_the_lowest_of_these_ev": 1.114}
{"isomer": "C=C(C)[C@](O)(C#N)C[SiH3]", "enthalpy_above_the_lowest_of_these_ev": 1.253}
{"isomer": "C#CC[SiH2]CNC(C)=O", "enthalpy_above_the_lowest_of_these_ev": 1.361}
{"isomer": "C=CCCC(=O)/N=C\\[SiH3]", "enthalpy_above_the_lowest_of_these_ev": 1.630}
{"isomer": "C#CC/N=C(\\C[SiH3])OC", "enthalpy_above_the_lowest_of_these_ev": 2.746}